**Computed reaction energies (gas phase, 298.15 K, machine-learned potential, ±3 kJ/mol)**

reaction: type | ΔH (kJ/mol)
- CCC(O)CO → CCC=CO + water, O: loss of water | 37
- CCC(O)CS + chlorine, ClCl → OC(CS)CCCl + hydrogen chloride, Cl: chlorination of a saturated carbon | -122
- CCC(O)Cc1ccc(C)cc1 + methane, C → CCC(C)O + Cc1ccc(C)cc1: exchange of groups with methane | 18
- CCC(O)Cc1ccc([N+](=O)[O-])cc1 → CCC(=O)Cc1ccc([N+](=O)[O-])cc1 + hydrogen, [H][H]: loss of hydrogen from the alcohol | 63
- CCC(O)OC(C)=O + water, O → acetic acid, CC(=O)O + CCC(O)O: hydrolysis of the C(=O)-O bond | 16
- CCC(O)c1ccc(N)cc1 + chlorine, ClCl → CCC(O)c1ccc(N)c(Cl)c1 + hydrogen chloride, Cl: chlorination of the aromatic ring | -128
- CCCC(O)COC + methane, C → ethane, CC + CCC(O)COC: exchange of groups with methane | 11
- CCCC(O)Cc1ccccc1 + chlorine, ClCl → CCC(Cl)C(O)Cc1ccccc1 + hydrogen chloride, Cl: chlorination of a saturated carbon | -134